Calculated electron affinities of radicals (isolated molecules, 298.15 K, from a machine-learned potential, ±1.8 kJ/mol):

radical,anion,electron affinity (kJ/mol)
[O]C=CCS,[O-]C=CCS,204
OC=CC[S],OC=CC[S-],246
[S]C=CCS,[S-]C=CCS,240
[S]CC=CC1CO1,[S-]CC=CC1CO1,215
[S]CC=Cc1ccc(Cl)cc1,[S-]CC=Cc1ccc(Cl)cc1,235
[C]#CC=CC[SiH3],[C-]#CC=CC[SiH3],298
[C]#CCC=CC[SiH3],[C-]#CCC=CC[SiH3],290